## Bond strengths, computed (gas phase, 298.15 K, machine-learned potential, ±1.8 kJ/mol)

### CS(=O)CC#N

{"bond": "C-C", "radicals_formed": "[CH2]S(C)=O + [C]#N", "bond_dissociation_enthalpy_kj_per_mol": 491}
{"bond": "C-H", "radicals_formed": "[CH2]S(=O)CC#N + [H]", "bond_dissociation_enthalpy_kj_per_mol": 427}
{"bond": "C-H", "radicals_formed": "CS(=O)[CH]C#N + [H]", "bond_dissociation_enthalpy_kj_per_mol": 393}
{"bond": "C-S", "radicals_formed": "[CH3] + N#CC[S]=O", "bond_dissociation_enthalpy_kj_per_mol": 235}
{"bond": "C-S", "radicals_formed": "C[S]=O + [CH2]C#N", "bond_dissociation_enthalpy_kj_per_mol": 185}

### C[Si](C)(C)CC#N

{"bond": "C-C", "radicals_formed": "[CH2][Si](C)(C)C + [C]#N", "bond_dissociation_enthalpy_kj_per_mol": 512}
{"bond": "C-H", "radicals_formed": "[CH2][Si](C)(C)CC#N + [H]", "bond_dissociation_enthalpy_kj_per_mol": 425}
{"bond": "C-Si", "radicals_formed": "[CH3] + C[Si](C)CC#N", "bond_dissociation_enthalpy_kj_per_mol": 391}
{"bond": "C-H", "radicals_formed": "C[Si](C)(C)[CH]C#N + [H]", "bond_dissociation_enthalpy_kj_per_mol": 391}
{"bond": "C-Si", "radicals_formed": "C[Si](C)C + [CH2]C#N", "bond_dissociation_enthalpy_kj_per_mol": 368}

### N#CCB(O)O

{"bond": "B-O", "radicals_formed": "N#CC[B]O + [OH]", "bond_dissociation_enthalpy_kj_per_mol": 632}
{"bond": "C-C", "radicals_formed": "[C]#N + [CH2]B(O)O", "bond_dissociation_enthalpy_kj_per_mol": 502}
{"bond": "O-H", "radicals_formed": "N#CCB([O])O + [H]", "bond_dissociation_enthalpy_kj_per_mol": 493}
{"bond": "C-B", "radicals_formed": "[CH2]C#N + O[B]O", "bond_dissociation_enthalpy_kj_per_mol": 420}
{"bond": "C-H", "radicals_formed": "N#C[CH]B(O)O + [H]", "bond_dissociation_enthalpy_kj_per_mol": 385}

### N#CCC(F)(F)F

{"bond": "C-F", "radicals_formed": "N#CC[C](F)F + [F]", "bond_dissociation_enthalpy_kj_per_mol": 531}
{"bond": "C-C", "radicals_formed": "[C]#N + [CH2]C(F)(F)F", "bond_dissociation_enthalpy_kj_per_mol": 494}
{"bond": "C-H", "radicals_formed": "N#C[CH]C(F)(F)F + [H]", "bond_dissociation_enthalpy_kj_per_mol": 408}
{"bond": "C-C", "radicals_formed": "[CH2]C#N + F[C](F)F", "bond_dissociation_enthalpy_kj_per_mol": 372}

### N#CCC(F)F

{"bond": "C-F", "radicals_formed": "N#CC[CH]F + [F]", "bond_dissociation_enthalpy_kj_per_mol": 504}
{"bond": "C-C", "radicals_formed": "[C]#N + [CH2]C(F)F", "bond_dissociation_enthalpy_kj_per_mol": 500}
{"bond": "C-H", "radicals_formed": "N#CC[C](F)F + [H]", "bond_dissociation_enthalpy_kj_per_mol": 430}
{"bond": "C-H", "radicals_formed": "N#C[CH]C(F)F + [H]", "bond_dissociation_enthalpy_kj_per_mol": 402}
{"bond": "C-C", "radicals_formed": "[CH2]C#N + F[CH]F", "bond_dissociation_enthalpy_kj_per_mol": 358}

### N#CCc1ccncc1

{"bond": "C-H", "radicals_formed": "N#CCc1[c]cncc1 + [H]", "bond_dissociation_enthalpy_kj_per_mol": 476}
{"bond": "C-H", "radicals_formed": "N#CCc1c[c]ncc1 + [H]", "bond_dissociation_enthalpy_kj_per_mol": 447}
{"bond": "C-C", "radicals_formed": "[C]#N + [CH2]c1ccncc1", "bond_dissociation_enthalpy_kj_per_mol": 447}
{"bond": "C-C", "radicals_formed": "[CH2]C#N + [c]1ccncc1", "bond_dissociation_enthalpy_kj_per_mol": 391}
{"bond": "C-H", "radicals_formed": "N#C[CH]c1ccncc1 + [H]", "bond_dissociation_enthalpy_kj_per_mol": 347}